# Bond dissociation enthalpies of CC(=O)SCOc1ccccc1 (computed, gas phase, 298.15 K, machine-learned potential, ±0.5 kcal/mol)

{"bond": "C-H", "radicals_formed": "CC(=O)SCOc1cc[c]cc1 + [H]", "bond_dissociation_enthalpy_kcal_per_mol": 113.6}
{"bond": "C-H", "radicals_formed": "CC(=O)SCOc1[c]cccc1 + [H]", "bond_dissociation_enthalpy_kcal_per_mol": 113.0}
{"bond": "C-H", "radicals_formed": "CC(=O)SCOc1c[c]ccc1 + [H]", "bond_dissociation_enthalpy_kcal_per_mol": 112.5}
{"bond": "C-O", "radicals_formed": "CC(=O)SC[O] + [c]1ccccc1", "bond_dissociation_enthalpy_kcal_per_mol": 101.3}
{"bond": "C-H", "radicals_formed": "[CH2]C(=O)SCOc1ccccc1 + [H]", "bond_dissociation_enthalpy_kcal_per_mol": 97.6}
{"bond": "C-H", "radicals_formed": "CC(=O)S[CH]Oc1ccccc1 + [H]", "bond_dissociation_enthalpy_kcal_per_mol": 95.6}
{"bond": "C-C", "radicals_formed": "[CH3] + O=[C]SCOc1ccccc1", "bond_dissociation_enthalpy_kcal_per_mol": 83.4}
{"bond": "C-S", "radicals_formed": "C[C]=O + [S]COc1ccccc1", "bond_dissociation_enthalpy_kcal_per_mol": 74.6}
{"bond": "C-S", "radicals_formed": "CC(=O)[S] + [CH2]Oc1ccccc1", "bond_dissociation_enthalpy_kcal_per_mol": 74.1}
{"bond": "C-O", "radicals_formed": "[CH2]SC(C)=O + [O]c1ccccc1", "bond_dissociation_enthalpy_kcal_per_mol": 59.6}